**Conformers (computed, gas phase, atoms numbered as in the SMILES, hydrogens last, from a machine-learned potential, ±0.1 kcal/mol)**

**CC(=O)NCC(=O)CCC(=O)O**

conformer: shape, ΔE (kcal/mol)
- 1: C1-C2-N4-C5 180°; C2-N4-C5-C6 -170°; N4-C5-C6-O7 -5°; C5-C6-C8-C9 150°; C6-C8-C9-C10 -65°, 0.00
- 2: C1-C2-N4-C5 178°; C2-N4-C5-C6 -167°; N4-C5-C6-O7 -5°; C5-C6-C8-C9 154°; C6-C8-C9-C10 -64°, 0.03
- 3: C1-C2-N4-C5 -180°; C2-N4-C5-C6 -180°; N4-C5-C6-O7 0°; C5-C6-C8-C9 179°; C6-C8-C9-C10 180°, 1.40
- 4: C1-C2-N4-C5 -178°; C2-N4-C5-C6 89°; N4-C5-C6-O7 150°; C5-C6-C8-C9 170°; C6-C8-C9-C10 -68°, 1.80
- 5: C1-C2-N4-C5 -180°; C2-N4-C5-C6 180°; N4-C5-C6-O7 -2°; C5-C6-C8-C9 180°; C6-C8-C9-C10 179°, 2.69

**CC(=O)NCC(=O)COc1ccccc1**

- 1: C1-C2-N4-C5 180°; C2-N4-C5-C6 179°; N4-C5-C6-O7 2°; C5-C6-C8-O9 -25°; C6-C8-O9-C10 -74°, 0.00
- 2: C1-C2-N4-C5 -177°; C2-N4-C5-C6 177°; N4-C5-C6-O7 0°; C5-C6-C8-O9 -1°; C6-C8-O9-C10 179°, 0.26
- 3: C1-C2-N4-C5 -169°; C2-N4-C5-C6 67°; N4-C5-C6-O7 19°; C5-C6-C8-O9 -27°; C6-C8-O9-C10 -71°, 0.64
- 4: C1-C2-N4-C5 168°; C2-N4-C5-C6 -65°; N4-C5-C6-O7 -16°; C5-C6-C8-O9 -2°; C6-C8-O9-C10 -87°, 0.76
- 5: C1-C2-N4-C5 -177°; C2-N4-C5-C6 61°; N4-C5-C6-O7 -156°; C5-C6-C8-O9 45°; C6-C8-O9-C10 -133°, 2.04

**CC(=O)NCC(=O)CP(C)C**

- 1: C1-C2-N4-C5 -178°; C2-N4-C5-C6 -178°; N4-C5-C6-O7 -6°; C5-C6-C8-P9 -102°; C6-C8-P9-C10 -60°, 0.00
- 2: C1-C2-N4-C5 -177°; C2-N4-C5-C6 -179°; N4-C5-C6-O7 -7°; C5-C6-C8-P9 -102°; C6-C8-P9-C10 42°, 0.03
- 3: C1-C2-N4-C5 180°; C2-N4-C5-C6 -179°; N4-C5-C6-O7 -4°; C5-C6-C8-P9 -88°; C6-C8-P9-C10 -73°, 0.29
- 4: C1-C2-N4-C5 -179°; C2-N4-C5-C6 -177°; N4-C5-C6-O7 -5°; C5-C6-C8-P9 -108°; C6-C8-P9-C10 69°, 1.71

**CC(=O)NCC(=O)CS**

- 1: C1-C2-N4-C5 -177°; C2-N4-C5-C6 171°; N4-C5-C6-O7 -5°; C5-C6-C8-S9 -86°; C6-C8-S9-H18 -62°, 0.00
- 2: C1-C2-N4-C5 -179°; C2-N4-C5-C6 -178°; N4-C5-C6-O7 -5°; C5-C6-C8-S9 152°; C6-C8-S9-H18 39°, 0.68
- 3: C1-C2-N4-C5 171°; C2-N4-C5-C6 -59°; N4-C5-C6-O7 -43°; C5-C6-C8-S9 61°; C6-C8-S9-H18 65°, 0.83
- 4: C1-C2-N4-C5 -179°; C2-N4-C5-C6 -85°; N4-C5-C6-O7 -172°; C5-C6-C8-S9 -76°; C6-C8-S9-H18 -63°, 0.85
- 5: C1-C2-N4-C5 177°; C2-N4-C5-C6 96°; N4-C5-C6-O7 119°; C5-C6-C8-S9 -71°; C6-C8-S9-H18 83°, 0.96

**CC(=O)NCC(=O)C[N+](=O)[O-]**

- 1: C1-C2-N4-C5 179°; C2-N4-C5-C6 -62°; N4-C5-C6-O7 162°; C5-C6-C8-N9 -40°; C6-C8-N9-O10 140°, 0.00
- 2: C1-C2-N4-C5 178°; C2-N4-C5-C6 62°; N4-C5-C6-O7 -161°; C5-C6-C8-N9 39°; C6-C8-N9-O10 41°, 0.12
- 3: C1-C2-N4-C5 -175°; C2-N4-C5-C6 56°; N4-C5-C6-O7 47°; C5-C6-C8-N9 -52°; C6-C8-N9-O10 163°, 1.44
- 4: C1-C2-N4-C5 -174°; C2-N4-C5-C6 56°; N4-C5-C6-O7 45°; C5-C6-C8-N9 -48°; C6-C8-N9-O10 -29°, 1.45

**CC(=O)NCC(=O)Cc1ccc([N+](=O)[O-])cc1**

- 1: C1-C2-N4-C5 179°; C2-N4-C5-C6 -180°; N4-C5-C6-O7 -4°; C5-C6-C8-C9 -88°; C6-C8-C9-C10 110°, 0.00
- 2: C1-C2-N4-C5 -178°; C2-N4-C5-C6 174°; N4-C5-C6-O7 5°; C5-C6-C8-C9 88°; C6-C8-C9-C10 67°, 0.00
- 3: C1-C2-N4-C5 177°; C2-N4-C5-C6 98°; N4-C5-C6-O7 109°; C5-C6-C8-C9 -81°; C6-C8-C9-C10 105°, 0.30
- 4: C1-C2-N4-C5 166°; C2-N4-C5-C6 -69°; N4-C5-C6-O7 -13°; C5-C6-C8-C9 -63°; C6-C8-C9-C10 -41°, 0.75